Conformers, computed (isolated molecules, atoms numbered as in the SMILES, hydrogens last, ±0.4 kJ/mol)

O=S(=O)(Nc1cnn[nH]1)c1cnc2cnsc2n1:

conformer: shape | relative energy (kJ/mol)
1: O1-S2-N4-C5 52°; S2-N4-C5-C6 125°; O1-S2-C10-C11 21° | 0.00
2: O1-S2-N4-C5 47°; S2-N4-C5-C6 137°; O1-S2-C10-C11 131°; hydrogen bond N9-H···O1 2.27 Å | 4.12
3: O1-S2-N4-C5 -174°; S2-N4-C5-C6 -83°; O1-S2-C10-C11 -105° | 10.36

CCNC(=O)CBr:

1: C1-C2-N3-C4 82°; C2-N3-C4-O5 2°; N3-C4-C6-Br7 2° | 0.00
2: C1-C2-N3-C4 -156°; C2-N3-C4-O5 1°; N3-C4-C6-Br7 2° | 2.00
3: C1-C2-N3-C4 112°; C2-N3-C4-O5 -175°; N3-C4-C6-Br7 -75° | 18.74
4: C1-C2-N3-C4 160°; C2-N3-C4-O5 173°; N3-C4-C6-Br7 75° | 19.88

15
CCNC(=O)CBr conformer 1, 0.00 kJ/mol
C -1.951 -0.876 0.399
C -1.389 0.417 -0.170
N 0.016 0.598 0.148
C 0.971 0.002 -0.582
O 0.752 -0.682 -1.569
C 2.423 0.191 -0.182
Br 2.763 1.251 1.412
H -1.869 -0.890 1.485
H -3.001 -0.982 0.132
H -1.405 -1.726 -0.004
H -1.928 1.280 0.216
H -1.479 0.418 -1.255
H 0.289 1.105 0.972
H 2.945 0.679 -0.998
H 2.861 -0.784 -0.004

15
CCNC(=O)CBr conformer 2, 2.00 kJ/mol
C 1.161 -1.865 0.833
C 1.242 -0.432 0.345
N -0.092 0.102 0.136
C -0.321 1.114 -0.715
O 0.542 1.658 -1.385
C -1.743 1.618 -0.882
Br -3.109 0.773 0.214
H 0.656 -2.494 0.102
H 2.160 -2.263 0.998
H 0.617 -1.928 1.776
H 1.773 -0.362 -0.601
H 1.782 0.189 1.063
H -0.862 -0.257 0.674
H -2.040 1.472 -1.914
H -1.766 2.676 -0.645

15
CCNC(=O)CBr conformer 3, 18.74 kJ/mol
C 0.354 1.323 -1.514
C 0.768 0.773 -0.160
N -0.367 0.599 0.727
C -0.918 -0.547 1.194
O -1.930 -0.551 1.873
C -0.212 -1.851 0.886
Br -0.483 -2.373 -0.968
H -0.148 2.283 -1.402
H 1.229 1.472 -2.146
H -0.324 0.633 -2.012
H 1.485 1.444 0.317
H 1.262 -0.186 -0.284
H -0.912 1.416 0.953
H -0.665 -2.625 1.492
H 0.860 -1.810 1.043

15
CCNC(=O)CBr conformer 4, 19.88 kJ/mol
C -0.460 -2.141 -0.507
C -0.582 -0.644 -0.299
N 0.393 -0.204 0.683
C 0.870 1.049 0.887
O 1.597 1.325 1.825
C 0.502 2.109 -0.128
Br -1.347 2.666 0.105
H -0.645 -2.677 0.424
H 0.534 -2.404 -0.863
H -1.192 -2.481 -1.237
H -0.399 -0.124 -1.238
H -1.595 -0.387 0.017
H 0.616 -0.839 1.433
H 0.595 1.771 -1.155
H 1.114 2.982 0.053

O=S(=O)(C1CCCC1)[C@@H]1CCC[C@H](C#COC2CCCCC2)C1:

1: O1-S2-C4-C5 63°; O1-S2-C9-C10 -64°; C15-O16-C17-C18 -167° | 0.00
2: O1-S2-C4-C5 -62°; O1-S2-C9-C10 -172°; C15-O16-C17-C18 69° | 2.51
3: O1-S2-C4-C5 -175°; O1-S2-C9-C10 77°; C15-O16-C17-C18 171° | 4.52
4: O1-S2-C4-C5 -61°; O1-S2-C9-C10 -177°; C15-O16-C17-C18 65° | 4.72
5: O1-S2-C4-C5 176°; O1-S2-C9-C10 46°; C15-O16-C17-C18 63° | 6.44

CN(C)C1C=C1:

conformer: shape; relative energy (kJ/mol)
1: C1-N2-C4-C5 89°; 0.00
2: C1-N2-C4-C5 -34°; 2.29

15
CN(C)C1C=C1 conformer 1, 0.00 kJ/mol
C 1.484 -0.018 0.739
N 0.451 -0.098 -0.278
C 0.277 -1.472 -0.714
C -0.794 0.422 0.236
C -1.102 1.875 0.108
C -1.760 1.087 -0.685
H 2.425 -0.386 0.334
H 1.619 1.019 1.042
H 1.239 -0.612 1.634
H 1.212 -1.846 -1.129
H -0.487 -1.515 -1.489
H -0.025 -2.139 0.109
H -1.176 -0.132 1.102
H -0.882 2.865 0.458
H -2.480 0.949 -1.469

15
CN(C)C1C=C1 conformer 2, 2.29 kJ/mol
C -0.954 -1.098 0.040
N 0.415 -0.641 0.147
C 1.106 -0.796 -1.120
C 0.542 0.718 0.621
C -0.437 1.821 0.296
C -0.466 1.347 1.508
H -0.951 -2.146 -0.253
H -1.458 -1.009 1.000
H -1.537 -0.533 -0.704
H 1.123 -1.848 -1.402
H 2.134 -0.451 -1.022
H 0.626 -0.226 -1.931
H 1.592 0.969 0.743
H -0.839 2.519 -0.416
H -0.896 1.374 2.493

C#C[C@@H]1CCS[C@@H]1S[C@@H]1CCCS[C@@]2(S(N)(=O)=O)CNC[C@H]12:

conformer: shape | relative energy (kJ/mol)
1: S6-C7-S8-C9 -54°; C7-S8-C9-C10 -115°; S13-C14-S15-N16 56°; C14-S15-N16-H37 74° | 0.00
2: S6-C7-S8-C9 63°; C7-S8-C9-C10 -141°; S13-C14-S15-N16 57°; C14-S15-N16-H37 142° | 2.50
3: S6-C7-S8-C9 69°; C7-S8-C9-C10 -136°; S13-C14-S15-N16 174°; C14-S15-N16-H37 -140° | 2.55
4: S6-C7-S8-C9 168°; C7-S8-C9-C10 59°; S13-C14-S15-N16 56°; C14-S15-N16-H37 73° | 6.28
5: S6-C7-S8-C9 -180°; C7-S8-C9-C10 -63°; S13-C14-S15-N16 61°; C14-S15-N16-H37 -97° | 9.88

C#C[C@@H]1CCS[C@@H]1S[C@@H]1CCCS[C@]2(S(N)(=O)=O)CNC[C@H]12:

1: S6-C7-S8-C9 155°; C7-S8-C9-C10 -85°; S13-C14-S15-N16 -61°; C14-S15-N16-H37 58°; hydrogen bond N20-H···O17 2.23 Å | 0.00
2: S6-C7-S8-C9 177°; C7-S8-C9-C10 -74°; S13-C14-S15-N16 -50°; C14-S15-N16-H37 55° | 3.46
3: S6-C7-S8-C9 57°; C7-S8-C9-C10 -174°; S13-C14-S15-N16 74°; C14-S15-N16-H37 -132° | 3.95
4: S6-C7-S8-C9 125°; C7-S8-C9-C10 -157°; S13-C14-S15-N16 -166°; C14-S15-N16-H37 -102° | 4.13
5: S6-C7-S8-C9 65°; C7-S8-C9-C10 -154°; S13-C14-S15-N16 62°; C14-S15-N16-H37 132° | 10.25